**Computed heats of reaction (isolated molecules, 298.15 K, machine-learned potential, ±0.03 eV)**

| reaction | heat of reaction (eV) |
| --- | --- |
| CC(C)c1csc(C(N)=O)n1 + O → CC(C)c1csc(C(=O)O)n1 + N | 0.199 |
| CC(C)c1csc(C(N)=O)n1 + C → Cc1nc(C(C)C)cs1 + NC=O | 0.410 |
| CC(C)c1csc(C(N)=O)n1 + ClCl → CC(C)(Cl)c1csc(C(N)=O)n1 + Cl | -1.331 |
| CC(C)c1csc(C(N)=O)n1 + ClCl → CC(C)c1nc(C(N)=O)sc1Cl + Cl | -1.084 |
| CC(C)c1csc(C(N)=O)n1 + O[N+](=O)[O-] → CC(C)c1nc(C(N)=O)sc1[N+](=O)[O-] + O | -0.998 |
| CC(C)c1csc(C(N)=O)n1 + ClCl → CC(CCl)c1csc(C(N)=O)n1 + Cl | -1.241 |